**Calculated vibrations (gas phase, harmonic)**

C[C@H]1C[C@H](Oc2ocnc2O)N[C@@](CN)([C@@H](F)P(C)C)C1, C13H23FN3O3P

Vibrational wavenumbers, cm⁻¹: 27, 39, 48, 69, 80, 116, 120, 130, 149, 188, 191, 205, 211, 215, 230, 241, 248, 261, 273, 282, 306, 319, 334, 355, 361, 385, 411, 435, 440, 460, 514, 547, 570, 614, 645, 670, 689, 701, 708, 720, 740, 755, 774, 812, 826, 832, 838, 841, 869, 889, 900, 913, 918, 944, 946, 960, 973, 978, 1010, 1019, 1040, 1084, 1096, 1102, 1147, 1153, 1170, 1172, 1186, 1198, 1208, 1230, 1260, 1293, 1312, 1321, 1326, 1332, 1341, 1342, 1347, 1367, 1384, 1394, 1398, 1413, 1416, 1426, 1434, 1465, 1474, 1474, 1480, 1489, 1491, 1498, 1506, 1506, 1509, 1532, 1572, 1661, 1716, 3021, 3027, 3028, 3032, 3042, 3043, 3047, 3058, 3075, 3091, 3093, 3103, 3108, 3112, 3123, 3125, 3126, 3153, 3281, 3316, 3509, 3535, 3607
Zero-point energy: 969.9 kJ/mol
Entropy at 298.15 K (vibrations below 60 cm^-1 counted as 60): 629.8 J/(mol K)
Rotational constants (GHz): 0.403, 0.204, 0.179

C[C@H]1C[C@@H](Oc2sncc2Nc2nnco2)NC[C@H]1C(C)(C)C, C15H23N5O2S

Vibrational wavenumbers, cm⁻¹: 16, 24, 32, 58, 64, 74, 87, 107, 136, 162, 205, 215, 226, 230, 251, 272, 280, 292, 300, 309, 311, 338, 351, 359, 379, 385, 405, 436, 450, 495, 511, 528, 555, 570, 602, 610, 645, 680, 682, 711, 736, 743, 750, 783, 796, 814, 825, 846, 853, 900, 911, 922, 938, 950, 955, 960, 961, 967, 976, 1007, 1010, 1034, 1038, 1055, 1068, 1074, 1112, 1116, 1146, 1155, 1203, 1218, 1238, 1243, 1255, 1257, 1266, 1281, 1288, 1311, 1332, 1354, 1363, 1389, 1390, 1396, 1398, 1404, 1405, 1406, 1427, 1433, 1444, 1464, 1476, 1485, 1487, 1490, 1494, 1502, 1506, 1517, 1517, 1520, 1521, 1527, 1565, 1613, 1670, 2989, 3002, 3025, 3028, 3038, 3040, 3045, 3050, 3060, 3095, 3097, 3100, 3101, 3103, 3111, 3114, 3119, 3143, 3145, 3204, 3301, 3551, 3580
Zero-point energy: 1009.9 kJ/mol
Entropy at 298.15 K (vibrations below 60 cm^-1 counted as 60): 639.9 J/(mol K)
Rotational constants (GHz): 0.339, 0.204, 0.151

C[C@H]1C[C@@H](Oc2sncc2Nc2nnco2)NC[C@@H]1C(C)(C)C, C15H23N5O2S

Vibrational wavenumbers, cm⁻¹: 18, 29, 49, 54, 61, 77, 98, 131, 166, 183, 193, 205, 219, 246, 255, 275, 288, 298, 303, 313, 331, 338, 354, 375, 389, 397, 423, 434, 443, 477, 502, 526, 540, 541, 588, 627, 643, 661, 703, 756, 771, 772, 777, 807, 818, 825, 873, 904, 912, 931, 946, 949, 954, 960, 962, 967, 978, 990, 1002, 1015, 1023, 1036, 1044, 1076, 1085, 1110, 1120, 1132, 1146, 1163, 1195, 1208, 1223, 1235, 1257, 1258, 1271, 1275, 1300, 1312, 1325, 1349, 1370, 1384, 1389, 1396, 1401, 1406, 1410, 1414, 1418, 1423, 1435, 1466, 1482, 1488, 1492, 1495, 1497, 1503, 1508, 1516, 1520, 1528, 1533, 1533, 1567, 1608, 1675, 2967, 3014, 3022, 3026, 3030, 3031, 3034, 3036, 3048, 3086, 3094, 3099, 3101, 3103, 3115, 3117, 3136, 3137, 3164, 3203, 3284, 3301, 3485
Zero-point energy: 1012.3 kJ/mol
Entropy at 298.15 K (vibrations below 60 cm^-1 counted as 60): 634.2 J/(mol K)
Rotational constants (GHz): 0.369, 0.154, 0.121

C[C@H]1C[C@H]([P@](C)CNN)CC[C@H]1NCC(=O)NC1CCCCC1, C17H35N4OP

Vibrational wavenumbers, cm⁻¹: 22, 31, 36, 48, 56, 61, 79, 87, 105, 112, 128, 144, 162, 172, 189, 211, 219, 224, 234, 246, 256, 267, 282, 289, 305, 326, 336, 346, 366, 370, 413, 425, 435, 450, 456, 476, 513, 538, 555, 578, 646, 663, 686, 689, 744, 753, 778, 800, 801, 816, 823, 854, 859, 875, 880, 893, 902, 910, 916, 924, 939, 942, 959, 967, 982, 992, 1011, 1014, 1051, 1056, 1073, 1074, 1077, 1093, 1111, 1127, 1129, 1139, 1145, 1150, 1156, 1163, 1184, 1205, 1219, 1228, 1240, 1251, 1256, 1280, 1283, 1287, 1292, 1298, 1302, 1311, 1320, 1336, 1339, 1340, 1343, 1352, 1358, 1367, 1371, 1373, 1382, 1387, 1388, 1395, 1396, 1408, 1409, 1417, 1465, 1469, 1470, 1476, 1485, 1489, 1492, 1493, 1495, 1500, 1500, 1504, 1507, 1512, 1515, 1520, 1560, 1662, 1732, 2958, 2960, 3000, 3008, 3010, 3016, 3020, 3020, 3022, 3024, 3028, 3030, 3034, 3038, 3044, 3062, 3071, 3072, 3073, 3076, 3077, 3080, 3083, 3086, 3087, 3088, 3101, 3103, 3123, 3127, 3428, 3474, 3557, 3561, 3564
Zero-point energy: 1378.0 kJ/mol
Entropy at 298.15 K (vibrations below 60 cm^-1 counted as 60): 709.2 J/(mol K)
Rotational constants (GHz): 0.273, 0.193, 0.132

C[C@H]1C[C@H]([P@](C)CNN)CC[C@@H]1NCC(=O)NC1CCCCC1, C17H35N4OP

Vibrational wavenumbers, cm⁻¹: 8, 20, 22, 33, 42, 62, 66, 78, 85, 97, 113, 141, 166, 174, 194, 202, 217, 221, 230, 233, 258, 280, 300, 316, 321, 329, 334, 346, 353, 383, 391, 408, 436, 443, 454, 459, 484, 511, 550, 598, 605, 629, 688, 712, 717, 746, 788, 801, 801, 811, 846, 859, 861, 874, 885, 899, 907, 908, 915, 922, 936, 952, 970, 977, 982, 992, 1001, 1036, 1046, 1052, 1072, 1086, 1094, 1095, 1102, 1116, 1127, 1131, 1135, 1144, 1160, 1178, 1182, 1189, 1217, 1224, 1236, 1238, 1252, 1279, 1282, 1291, 1292, 1299, 1300, 1318, 1324, 1330, 1335, 1335, 1348, 1350, 1351, 1364, 1372, 1375, 1385, 1387, 1389, 1392, 1397, 1413, 1415, 1416, 1468, 1471, 1472, 1485, 1488, 1491, 1491, 1494, 1496, 1499, 1505, 1510, 1511, 1514, 1518, 1524, 1546, 1680, 1737, 2940, 2945, 3002, 3012, 3015, 3018, 3025, 3026, 3027, 3028, 3028, 3029, 3035, 3039, 3048, 3050, 3062, 3064, 3072, 3075, 3078, 3081, 3082, 3083, 3085, 3097, 3098, 3110, 3111, 3124, 3416, 3501, 3540, 3557, 3634
Zero-point energy: 1377.1 kJ/mol
Entropy at 298.15 K (vibrations below 60 cm^-1 counted as 60): 719.4 J/(mol K)
Rotational constants (GHz): 0.638, 0.070, 0.068

C[C@H]1C[C@@H]([P@](C)CNN)CC[C@@H]1NCC(=O)NC1CCCCC1, C17H35N4OP

Vibrational wavenumbers, cm⁻¹: 5, 13, 22, 32, 47, 54, 58, 88, 95, 102, 124, 134, 147, 176, 178, 197, 212, 217, 220, 238, 248, 270, 277, 293, 309, 325, 340, 357, 379, 383, 400, 407, 420, 449, 456, 472, 483, 499, 519, 536, 596, 658, 714, 728, 750, 768, 792, 803, 815, 827, 838, 853, 857, 860, 881, 883, 901, 902, 908, 918, 940, 942, 966, 975, 984, 1000, 1011, 1028, 1048, 1055, 1058, 1066, 1070, 1085, 1102, 1103, 1122, 1128, 1133, 1166, 1168, 1176, 1183, 1189, 1198, 1215, 1236, 1237, 1273, 1274, 1277, 1285, 1288, 1296, 1307, 1311, 1323, 1332, 1336, 1346, 1347, 1352, 1360, 1364, 1374, 1382, 1385, 1390, 1391, 1395, 1401, 1409, 1414, 1417, 1472, 1477, 1478, 1482, 1485, 1485, 1490, 1492, 1495, 1495, 1499, 1502, 1505, 1508, 1510, 1540, 1546, 1667, 1737, 2926, 2952, 2984, 3002, 3009, 3013, 3015, 3019, 3025, 3026, 3026, 3030, 3031, 3035, 3045, 3061, 3064, 3072, 3074, 3076, 3078, 3081, 3084, 3094, 3095, 3100, 3103, 3110, 3113, 3132, 3439, 3465, 3533, 3577, 3645
Zero-point energy: 1376.0 kJ/mol
Entropy at 298.15 K (vibrations below 60 cm^-1 counted as 60): 722.4 J/(mol K)
Rotational constants (GHz): 0.371, 0.089, 0.077